**Computed conformers of CN(C)COc1cccc(C2CC2)c1 (isolated molecules, atoms numbered as in the SMILES, hydrogens last, ±0.1 kcal/mol)**

conformer	shape	ΔE (kcal/mol)
1	C1-N2-C4-O5 -64°; N2-C4-O5-C6 -180°; C4-O5-C6-C7 179°; C9-C10-C11-C12 -55°	0.00
2	C1-N2-C4-O5 -64°; N2-C4-O5-C6 -180°; C4-O5-C6-C7 0°; C9-C10-C11-C12 -56°	0.04
3	C1-N2-C4-O5 -64°; N2-C4-O5-C6 180°; C4-O5-C6-C7 0°; C9-C10-C11-C12 -43°	0.10
4	C1-N2-C4-O5 173°; N2-C4-O5-C6 -78°; C4-O5-C6-C7 13°; C9-C10-C11-C12 -144°	0.46
5	C1-N2-C4-O5 64°; N2-C4-O5-C6 78°; C4-O5-C6-C7 168°; C9-C10-C11-C12 34°	0.53